Conformers of CC[C@H](C)[C@H]1O[C@H](B(O)O)[C@@](C=O)([C@@H](CO)C(=O)O)[C@@H]1C (calculated, isolated molecules, atoms numbered as in the SMILES, hydrogens last, ±0.004 eV)

conformer: shape, ΔE (eV)
1: C1-C2-C3-C4 -168°; C2-C3-C5-O6 71°; O6-C7-B8-O9 -3°; C7-B8-O9-H33 1°; C7-B8-O10-H34 178°; hydrogen bond O9-H···O6 2.15 Å; hydrogen bond O16-H···O18 2.12 Å, 0.000
2: C1-C2-C3-C4 -66°; C2-C3-C5-O6 173°; O6-C7-B8-O9 180°; C7-B8-O9-H33 -176°; C7-B8-O10-H34 -9°; hydrogen bond O10-H···O6 2.11 Å, 0.094
3: C1-C2-C3-C4 -62°; C2-C3-C5-O6 -57°; O6-C7-B8-O9 6°; C7-B8-O9-H33 -9°; C7-B8-O10-H34 179°; hydrogen bond O9-H···O6 2.10 Å, 0.153
4: C1-C2-C3-C4 -57°; C2-C3-C5-O6 -177°; O6-C7-B8-O9 -75°; C7-B8-O9-H33 178°; C7-B8-O10-H34 -178°, 0.295
5: C1-C2-C3-C4 -169°; C2-C3-C5-O6 69°; O6-C7-B8-O9 -68°; C7-B8-O9-H33 178°; C7-B8-O10-H34 -178°, 0.372